Calculated reaction energies (isolated molecules, 298.15 K, from a machine-learned potential, ±4 kJ/mol)

reaction	type	heat of reaction (kJ/mol)	Gibbs energy of reaction (kJ/mol)
O=S(=O)(NCCO)c1ccccc1 ⇌ O=CCNS(=O)(=O)c1ccccc1 + hydrogen, [H][H]	loss of hydrogen from the alcohol	80	41
O=S(=O)(NCCc1ccccc1)c1ccccc1 + chlorine, ClCl ⇌ O=S(=O)(NCCc1ccc(Cl)cc1)c1ccccc1 + hydrogen chloride, Cl	chlorination of the aromatic ring	-122	-119
O=S(=O)(NCCl)c1cccc(-c2ccccc2)c1 + water, O ⇌ O=S(=O)(NCO)c1cccc(-c2ccccc2)c1 + hydrogen chloride, Cl	exchange of chlorine for hydroxyl	5	8